Relaxed molecules, calculated positions (nm). Atoms in the order of the SMILES, hydrogens last

COC[C@@H]1CC[C@H]1CF:

atom  x (nm)   y (nm)   z (nm)
C1    -0.0629  0.3068   0.0827
O2    -0.0723  0.1760   0.0313
C3    0.0037   0.0845   0.1073
C4    -0.0156  -0.0527  0.0490
C5    0.0764   -0.1670  0.0970
C6    0.0823   -0.2180  -0.0488
C7    0.0361   -0.0777  -0.0942
C8    -0.0600  -0.0653  -0.2089
F9    -0.1700  -0.1483  -0.1883
H10   -0.1227  0.3713   0.0190
H11   -0.1015  0.3116   0.1851
H12   0.0406   0.3420   0.0828
H13   0.1100   0.1123   0.1036
H14   -0.0276  0.0873   0.2124
H15   -0.1204  -0.0820  0.0557
H16   0.0380   -0.2344  0.1733
H17   0.1731   -0.1281  0.1292
H18   0.1776   -0.2545  -0.0860
H19   0.0048   -0.2919  -0.0680
H20   0.1221   -0.0132  -0.1142
H21   -0.0142  -0.0957  -0.3031
H22   -0.0973  0.0368   -0.2171

CN(C)c1ncccc1OC(F)(F)F:

atom  x (nm)   y (nm)   z (nm)
C1    0.1643   0.2066   -0.0387
N2    0.0558   0.1296   0.0197
C3    0.0346   0.1641   0.1599
C4    0.0531   -0.0047  -0.0141
N5    0.1557   -0.0541  -0.0837
C6    0.1542   -0.1827  -0.1201
C7    0.0529   -0.2710  -0.0874
C8    -0.0562  -0.2206  -0.0172
C9    -0.0571  -0.0873  0.0166
O10   -0.1681  -0.0339  0.0830
C11   -0.2736  -0.0026  0.0047
F12   -0.3323  -0.1110  -0.0468
F13   -0.3619  0.0602   0.0802
F14   -0.2406  0.0759   -0.0973
H15   0.1441   0.3118   -0.0195
H16   0.1686   0.1896   -0.1457
H17   0.2616   0.1804   0.0041
H18   -0.0453  0.1052   0.2030
H19   0.0073   0.2692   0.1665
H20   0.1261   0.1483   0.2181
H21   0.2398   -0.2160  -0.1774
H22   0.0578   -0.3747  -0.1168
H23   -0.1409  -0.2823  0.0088

O=[N+]([O-])c1ccc(C/C(Br)=N/O)cc1:

atom  x (nm)   y (nm)   z (nm)
O1    0.3717   0.0786   -0.2300
N2    0.2635   0.1344   -0.2398
O3    0.2340   0.2147   -0.3272
C4    0.1613   0.1028   -0.1392
C5    0.1912   0.0102   -0.0403
C6    0.0939   -0.0193  0.0538
C7    -0.0309  0.0430   0.0495
C8    -0.1359  0.0067   0.1515
C9    -0.1939  -0.1289  0.1251
Br10  -0.2973  -0.1478  -0.0320
N11   -0.1701  -0.2243  0.2052
O12   -0.2271  -0.3449  0.1678
C13   -0.0577  0.1356   -0.0511
C14   0.0384   0.1663   -0.1465
H15   0.2883   -0.0366  -0.0384
H16   0.1145   -0.0919  0.1313
H17   -0.2161  0.0804   0.1507
H18   -0.0924  0.0038   0.2513
H19   -0.2007  -0.4034  0.2393
H20   -0.1545  0.1835   -0.0554
H21   0.0196   0.2373   -0.2255

C9=N11 Z: Br10 and O12 on the same side

C[S@@](=O)C(=O)/C=C\[C@@H](O)c1ccccc1:

atom  x (nm)   y (nm)   z (nm)
C1    -0.3808  0.0181   -0.1108
S2    -0.3243  -0.1500  -0.0860
O3    -0.2365  -0.1861  -0.2018
C4    -0.2163  -0.1095  0.0617
O5    -0.2595  -0.0326  0.1431
C6    -0.0974  -0.1963  0.0810
C7    0.0215   -0.1811  0.0230
C8    0.0568   -0.0719  -0.0742
O9    -0.0583  -0.0060  -0.1218
C10   0.1470   0.0284   -0.0063
C11   0.2842   0.0273   -0.0294
C12   0.3673   0.1180   0.0359
C13   0.3131   0.2107   0.1239
C14   0.1757   0.2123   0.1469
C15   0.0930   0.1212   0.0827
H16   -0.4511  0.0151   -0.1936
H17   -0.2948  0.0806   -0.1340
H18   -0.4298  0.0511   -0.0197
H19   -0.1126  -0.2744  0.1545
H20   0.1021   -0.2482  0.0508
H21   0.1120   -0.1170  -0.1574
H22   -0.1081  -0.0705  -0.1762
H23   0.3262   -0.0439  -0.0992
H24   0.4738   0.1166   0.0171
H25   0.3772   0.2817   0.1741
H26   0.1332   0.2844   0.2153
H27   -0.0136  0.1220   0.1007

C8 [C@@H]: H21, O9, C10 clockwise seen from C7
C6=C7 Z: C4 and C8 on the same side

C/N=C(\Cc1ccc(OC)cc1)B(O)O:

atom  x (nm)   y (nm)   z (nm)
C1    0.1791   -0.1522  -0.2398
N2    0.2534   -0.0596  -0.1560
C3    0.2329   -0.0558  -0.0294
C4    0.1340   -0.1412  0.0475
C5    -0.0041  -0.0800  0.0421
C6    -0.1057  -0.1368  -0.0350
C7    -0.2311  -0.0785  -0.0429
C8    -0.2576  0.0395   0.0264
O9    -0.3831  0.0901   0.0119
C10   -0.4110  0.2117   0.0783
C11   -0.1579  0.0972   0.1046
C12   -0.0325  0.0370   0.1117
B13   0.3201   0.0542   0.0442
O14   0.3082   0.0706   0.1788
O15   0.4051   0.1300   -0.0286
H16   0.0802   -0.1108  -0.2602
H17   0.2315   -0.1641  -0.3343
H18   0.1657   -0.2504  -0.1940
H19   0.1309   -0.2425  0.0075
H20   0.1673   -0.1472  0.1511
H21   -0.0867  -0.2286  -0.0892
H22   -0.3099  -0.1228  -0.1023
H23   -0.5128  0.2378   0.0516
H24   -0.4034  0.2003   0.1865
H25   -0.3433  0.2910   0.0455
H26   -0.1762  0.1878   0.1603
H27   0.0443   0.0822   0.1732
H28   0.3666   0.1393   0.2115
H29   0.3966   0.1018   -0.1208

N2=C3 Z: C1 and C4 on the same side

C=C[C@@H](O)OC/C=C\OC(F)(F)F:

atom  x (nm)   y (nm)   z (nm)
C1    0.2514   0.0733   -0.2666
C2    0.1446   0.1311   -0.2122
C3    0.0412   0.0597   -0.1305
O4    -0.0880  0.0819   -0.1823
O5    0.0725   -0.0767  -0.1264
C6    -0.0063  -0.1485  -0.0317
C7    0.0411   -0.1230  0.1079
C8    -0.0326  -0.0712  0.2053
O9    -0.1657  -0.0391  0.1827
C10   -0.2259  0.0306   0.2810
F11   -0.1645  0.1465   0.3054
F12   -0.2286  -0.0369  0.3961
F13   -0.3496  0.0552   0.2435
H14   0.2710   -0.0319  -0.2523
H15   0.3207   0.1306   -0.3262
H16   0.1251   0.2366   -0.2263
H17   0.0368   0.1005   -0.0291
H18   -0.0857  0.0579   -0.2755
H19   -0.1115  -0.1228  -0.0430
H20   0.0071   -0.2535  -0.0571
H21   0.1438   -0.1469  0.1317
H22   0.0034   -0.0533  0.3055

C3 [C@@H]: H17, O4, O5 clockwise seen from C2
C7=C8 Z: C6 and O9 on the same side

C=CC[C@@H](N=O)C(F)F:

atom  x (nm)   y (nm)   z (nm)
C1    0.0603   -0.2613  -0.0234
C2    -0.0251  -0.1603  -0.0395
C3    -0.0305  -0.0417  0.0517
C4    0.0045   0.0888   -0.0205
N5    -0.1060  0.1172   -0.1162
O6    -0.0747  0.1011   -0.2315
C7    0.0079   0.2053   0.0758
F8    0.0416   0.3182   0.0088
F9    0.1032   0.1841   0.1698
H10   0.1309   -0.2626  0.0586
H11   0.0613   -0.3452  -0.0914
H12   -0.0946  -0.1621  -0.1226
H13   -0.1306  -0.0312  0.0944
H14   0.0396   -0.0546  0.1340
H15   0.0992   0.0820   -0.0741
H16   -0.0872  0.2224   0.1260

C4 [C@@H]: H15, N5, C7 clockwise seen from C3

COC[C@@H](CN)C(C)C:

atom  x (nm)   y (nm)   z (nm)
C1    -0.2677  -0.1473  -0.0873
O2    -0.1489  -0.1042  -0.0250
C3    -0.1289  0.0348   -0.0432
C4    0.0017   0.0780   0.0216
C5    -0.0086  0.0734   0.1744
N6    0.0039   -0.0627  0.2258
C7    0.1234   0.0020   -0.0331
C8    0.1317   0.0109   -0.1851
C9    0.2523   0.0540   0.0297
H10   -0.2777  -0.2538  -0.0690
H11   -0.2641  -0.1294  -0.1952
H12   -0.3549  -0.0952  -0.0464
H13   -0.2125  0.0897   0.0020
H14   -0.1288  0.0580   -0.1502
H15   0.0135   0.1837   -0.0055
H16   0.0719   0.1330   0.2176
H17   -0.1027  0.1224   0.2029
H18   -0.0663  -0.1216  0.1832
H19   -0.0111  -0.0640  0.3257
H20   0.1122   -0.1028  -0.0052
H21   0.2234   -0.0360  -0.2206
H22   0.1329   0.1152   -0.2182
H23   0.0482   -0.0393  -0.2336
H24   0.3387   0.0043   -0.0146
H25   0.2546   0.0355   0.1368
H26   0.2634   0.1614   0.0124

C4 [C@@H]: H15, C5, C7 clockwise seen from C3